# Computed conformers (isolated molecules, atoms numbered as in the SMILES, hydrogens last, from a machine-learned potential, ±0.1 kcal/mol)

## CNC(=O)c1cccc(N)c1

conformer: shape | relative energy (kcal/mol)
1: C1-N2-C3-O4 -4°; N2-C3-C5-C6 23°; C8-C9-N10-H19 158° | 0.00
2: C1-N2-C3-O4 5°; N2-C3-C5-C6 155°; C8-C9-N10-H19 155° | 0.69
3: C1-N2-C3-O4 -161°; N2-C3-C5-C6 40°; C8-C9-N10-H19 158° | 4.31
4: C1-N2-C3-O4 -161°; N2-C3-C5-C6 40°; C8-C9-N10-H19 -29° | 4.58
5: C1-N2-C3-O4 -160°; N2-C3-C5-C6 -141°; C8-C9-N10-H19 -156° | 4.76

## CNC(=O)c1cccc(NC(C)=O)c1

1: C1-N2-C3-O4 2°; N2-C3-C5-C6 163°; C8-C9-N10-C11 -167°; C9-N10-C11-C12 174° | 0.00
2: C1-N2-C3-O4 4°; N2-C3-C5-C6 -20°; C8-C9-N10-C11 5°; C9-N10-C11-C12 176° | 0.17
3: C1-N2-C3-O4 5°; N2-C3-C5-C6 155°; C8-C9-N10-C11 -7°; C9-N10-C11-C12 -177° | 1.53
4: C1-N2-C3-O4 -5°; N2-C3-C5-C6 28°; C8-C9-N10-C11 -170°; C9-N10-C11-C12 175° | 2.14
5: C1-N2-C3-O4 -4°; N2-C3-C5-C6 23°; C8-C9-N10-C11 139°; C9-N10-C11-C12 2° | 3.02